Electron affinities of radicals, calculated (isolated molecules, 298.15 K, from a machine-learned potential, ±0.5 kcal/mol):

| radical | anion | electron affinity (kcal/mol) |
| --- | --- | --- |
| CC(C)O[O] | CC(C)O[O-] | 27.7 |
| CC(=O)N1CC([NH])CC1=O | CC(=O)N1CC([NH-])CC1=O | 36.9 |
| [CH2]C(=O)N1CC(N)CC1=O | [CH2-]C(=O)N1CC(N)CC1=O | 47.1 |
| O=CCOC(=O)[CH]c1ccco1 | O=CCOC(=O)[CH-]c1ccco1 | 49.4 |
| O=C[CH]OC(=O)Cc1ccco1 | O=C[CH-]OC(=O)Cc1ccco1 | 51.0 |
| CC(=O)N1CC(N)[CH]C1=O | CC(=O)N1CC(N)[CH-]C1=O | 53.6 |
| [C]#CC1COC(P(C)(C)=O)C1 | [C-]#CC1COC(P(C)(C)=O)C1 | 76.7 |
| COCC(C)OS([O])(=O)=O | COCC(C)OS(=O)(=O)[O-] | 111.5 |